**Isomers of C11H14F2N4O2 (calculated, isolated molecules, 298.15 K, ±1.2 kJ/mol)**

isomer: relative enthalpy (kJ/mol)
CC(C)OC[C@@H](C(F)F)[C@@H](C#N)c1cc(O)nnn1: 1.4
CC(C)OC[C@@H](C(F)F)[C@H](C#N)c1cc(O)nnn1: 0.0